## Calculated conformers (gas phase, atoms numbered as in the SMILES, hydrogens last, ±0.1 kcal/mol)

### NC(=O)[C@@H]1C[C@H](B(O)O)C[C@H]1B(O)O

conformer  shape                                                                                                                           energy above the lowest (kcal/mol)
1          H15-N1-C2-O3 -180°; N1-C2-C4-C5 -8°; C5-C6-B7-O8 31°; C6-B7-O8-H21 0°; C6-B7-O9-H22 2°; hydrogen bond O13-H···O3 1.78 Å         0.00
2          H15-N1-C2-O3 1°; N1-C2-C4-C5 -9°; C5-C6-B7-O8 -171°; C6-B7-O8-H21 1°; C6-B7-O9-H22 0°; hydrogen bond O13-H···O3 1.79 Å          0.09
3          H15-N1-C2-O3 175°; N1-C2-C4-C5 -58°; C5-C6-B7-O8 -17°; C6-B7-O8-H21 2°; C6-B7-O9-H22 177°; hydrogen bond O13-H···O3 1.86 Å      2.51
4          H15-N1-C2-O3 166°; N1-C2-C4-C5 -162°; C5-C6-B7-O8 -87°; C6-B7-O8-H21 176°; C6-B7-O9-H22 -177°; hydrogen bond N1-H···O14 2.17 Å  7.58
5          H15-N1-C2-O3 167°; N1-C2-C4-C5 -157°; C5-C6-B7-O8 -88°; C6-B7-O8-H21 176°; C6-B7-O9-H22 -176°; hydrogen bond N1-H···O14 2.21 Å  7.89

### C=C(/C=C\C(C)(C)C)CO

conformer  shape                                                                      energy above the lowest (kcal/mol)
1          C1-C2-C3-C4 76°; C3-C4-C5-C6 38°; C1-C2-C9-O10 5°; C2-C9-O10-H26 61°       0.00
2          C1-C2-C3-C4 67°; C3-C4-C5-C6 139°; C1-C2-C9-O10 -125°; C2-C9-O10-H26 -52°  0.29
3          C1-C2-C3-C4 -76°; C3-C4-C5-C6 83°; C1-C2-C9-O10 -2°; C2-C9-O10-H26 176°    0.73
4          C1-C2-C3-C4 -63°; C3-C4-C5-C6 100°; C1-C2-C9-O10 -116°; C2-C9-O10-H26 61°  0.93
5          C1-C2-C3-C4 -78°; C3-C4-C5-C6 118°; C1-C2-C9-O10 -2°; C2-C9-O10-H26 179°   1.21

### C=C[C@@H]1CCC[C@@H]1C1CC1

conformer  shape                               energy above the lowest (kcal/mol)
1          C1-C2-C3-C4 -121°; C6-C7-C8-C9 84°  0.00
2          C1-C2-C3-C4 -6°; C6-C7-C8-C9 154°   0.82
3          C1-C2-C3-C4 -128°; C6-C7-C8-C9 47°  1.25
4          C1-C2-C3-C4 -4°; C6-C7-C8-C9 -22°   1.39
5          C1-C2-C3-C4 91°; C6-C7-C8-C9 85°    2.78